Tautomers (computed, isolated molecules, 298.15 K, ±0.4 kcal/mol)

tautomer A	tautomer B	ΔH (A to B) (kcal/mol)	ΔG (A to B) (kcal/mol)	B at equilibrium (%)
C#Cc1cnc(C)nc1	C#CC1=CNC(=C)N=C1	23.0	23.4	<1
C#Cc1cnc(O)nc1	C#Cc1cnc(=O)[nH]c1	3.0	2.7	1
C=Cc1cnc(N)nc1	C=Cc1cnc(=N)[nH]c1	16.6	16.6	<1
C=Cc1cnc(N)nc1	CC=C1C=NC(=N)N=C1	25.8	25.6	<1
C=Cc1cnc(O)nc1	CC=C1C=NC(=O)N=C1	18.0	17.4	<1
C=Cc1cnc(O)nc1	C=Cc1cnc(=O)[nH]c1	2.5	2.3	2
C=Cc1ncc(N)cn1	CC=C1N=CC(=N)C=N1	18.0	17.9	<1
C=Cc1ncc(O)cn1	C=CC1=NCC(=O)C=N1	19.7	19.2	<1
C=Cc1ncc(O)cn1	CC=C1N=CC(=O)C=N1	11.9	11.6	<1
C=Cc1ncc(S)cn1	CC=C1N=CC(=S)C=N1	14.2	15.0	<1
C=Cc1ncc(S)cn1	C=CC1=NCC(=S)C=N1	25.8	26.6	<1
CCc1cnc(S)nc1	CCc1cnc(=S)[nH]c1	7.4	7.6	<1